**Calculated conformers (isolated molecules, atoms numbered as in the SMILES, hydrogens last, ±0.004 eV)**

C#COCC[C@H]1N[C@]2(SCBr)[C@@H](C[C@@H]2C(=C)C)O1

conformer,shape,energy above the lowest (eV)
1,C2-O3-C4-C5 -178°; O3-C4-C5-C6 64°; C4-C5-C6-N7 64°; N7-C8-S9-C10 58°; C8-S9-C10-Br11 84°,0.000
2,C2-O3-C4-C5 -72°; O3-C4-C5-C6 173°; C4-C5-C6-N7 -59°; N7-C8-S9-C10 -57°; C8-S9-C10-Br11 85°,0.009
3,C2-O3-C4-C5 178°; O3-C4-C5-C6 -66°; C4-C5-C6-N7 -178°; N7-C8-S9-C10 -58°; C8-S9-C10-Br11 86°,0.015
4,C2-O3-C4-C5 -71°; O3-C4-C5-C6 170°; C4-C5-C6-N7 -71°; N7-C8-S9-C10 -41°; C8-S9-C10-Br11 -77°,0.017
5,C2-O3-C4-C5 -70°; O3-C4-C5-C6 177°; C4-C5-C6-N7 63°; N7-C8-S9-C10 -62°; C8-S9-C10-Br11 86°,0.045

C#COCCc1nnns1

conformer,shape,energy above the lowest (eV)
1,C2-O3-C4-C5 -61°; O3-C4-C5-C6 -60°; C4-C5-C6-N7 -93°,0.000
2,C2-O3-C4-C5 174°; O3-C4-C5-C6 -67°; C4-C5-C6-N7 -130°,0.011
3,C2-O3-C4-C5 -70°; O3-C4-C5-C6 180°; C4-C5-C6-N7 7°,0.043
4,C2-O3-C4-C5 -69°; O3-C4-C5-C6 178°; C4-C5-C6-N7 66°,0.052
5,C2-O3-C4-C5 179°; O3-C4-C5-C6 -180°; C4-C5-C6-N7 -69°,0.076